# Isomers (calculated, gas phase, 298.15 K, ±0.3 kcal/mol)

## C8H11F3N4O4S

isomer: enthalpy above the lowest of these (kcal/mol)
O=S(=O)(Nc1nnno1)[C@H]1CCCC[C@H]1OC(F)(F)F: 2.2
O=S(=O)(Nc1nnno1)[C@H]1CCCC[C@@H]1OC(F)(F)F: 0.0

## C12H12OS

C=C/C=C(/S)C(=O)Cc1ccccc1: 6.2
C=C/C=C(\S)C(=O)Cc1ccccc1: 0.0

## C4H5N3O2

N#CCC/N=C\[N+](=O)[O-]: 0.8
N#CCC/N=C/[N+](=O)[O-]: 0.0

## C7H7Br

C#C[C@H]1C[C@H]1/C=C\Br: 37.0
C#C/C=C(\Br)C1CC1: 35.1
CC#C[C@H]1C=C(Br)C1: 34.7
Br[C@H]1[C@@H]2C=CC=C[C@H]12: 0.0

## C15H23BN2O3

Cc1ccc(/N=N\[C@H]2CCCC[C@@H]2CB(O)O)cc1CO: 15.6
Cc1ccc(/N=N\[C@H]2CCCC[C@H]2CB(O)O)cc1CO: 14.5
Cc1ccc(/N=N/[C@H]2CCCC[C@H]2CB(O)O)cc1CO: 3.5
Cc1ccc(/N=N/[C@H]2CCCC[C@@H]2CB(O)O)cc1CO: 0.0

## C6H9NO2Si

O/N=C(/[SiH3])Cc1ccco1: 0.1
O/N=C(\[SiH3])Cc1ccco1: 0.0